Computed conformers (isolated molecules, atoms numbered as in the SMILES, hydrogens last, ±0.1 kcal/mol)

CC(=O)n1nc(C(N)=O)nc1/N=N/c1ccncc1S(N)(=O)=O

{"conformer": "1", "shape": "C1-C2-N4-N5 1°; N5-C6-C7-N8 -177°; C6-C7-N8-H27 0°; N10-C11-N12-N13 10°; N12-N13-C14-C15 -148°; hydrogen bond N21-H···O3 1.94 Å", "energy_above_the_lowest_kcal_per_mol": 0.00}
{"conformer": "2", "shape": "C1-C2-N4-N5 -13°; N5-C6-C7-N8 175°; C6-C7-N8-H27 -4°; N10-C11-N12-N13 -36°; N12-N13-C14-C15 29°", "energy_above_the_lowest_kcal_per_mol": 0.66}
{"conformer": "3", "shape": "C1-C2-N4-N5 11°; N5-C6-C7-N8 3°; C6-C7-N8-H27 -1°; N10-C11-N12-N13 37°; N12-N13-C14-C15 -24°", "energy_above_the_lowest_kcal_per_mol": 1.22}
{"conformer": "4", "shape": "C1-C2-N4-N5 -9°; N5-C6-C7-N8 176°; C6-C7-N8-H27 -2°; N10-C11-N12-N13 -37°; N12-N13-C14-C15 -13°", "energy_above_the_lowest_kcal_per_mol": 1.49}

CC(=O)C/C=C\C(=O)CCC(=O)O

{"conformer": "1", "shape": "C1-C2-C4-C5 -179°; C2-C4-C5-C6 178°; C5-C6-C7-O8 3°; C6-C7-C9-C10 173°; C7-C9-C10-C11 -67°", "energy_above_the_lowest_kcal_per_mol": 0.00}
{"conformer": "2", "shape": "C1-C2-C4-C5 85°; C2-C4-C5-C6 -98°; C5-C6-C7-O8 -8°; C6-C7-C9-C10 -166°; C7-C9-C10-C11 64°", "energy_above_the_lowest_kcal_per_mol": 0.31}
{"conformer": "3", "shape": "C1-C2-C4-C5 -158°; C2-C4-C5-C6 70°; C5-C6-C7-O8 -3°; C6-C7-C9-C10 -180°; C7-C9-C10-C11 -180°", "energy_above_the_lowest_kcal_per_mol": 1.06}
{"conformer": "4", "shape": "C1-C2-C4-C5 -143°; C2-C4-C5-C6 128°; C5-C6-C7-O8 41°; C6-C7-C9-C10 157°; C7-C9-C10-C11 -62°", "energy_above_the_lowest_kcal_per_mol": 1.10}
{"conformer": "5", "shape": "C1-C2-C4-C5 165°; C2-C4-C5-C6 -106°; C5-C6-C7-O8 11°; C6-C7-C9-C10 178°; C7-C9-C10-C11 177°", "energy_above_the_lowest_kcal_per_mol": 1.84}

O=C1CC[C@@H](Cl)C[C@@H]1Cl

{"conformer": "1", "shape": "differs in other angles", "energy_above_the_lowest_kcal_per_mol": 0.00}
{"conformer": "2", "shape": "differs in other angles", "energy_above_the_lowest_kcal_per_mol": 5.23}